Acidities, computed (isolated molecules, 298.15 K, from a machine-learned potential, ±2 kJ/mol)

CC(=O)OCN=CCCc1ccccc1

{"ion_formed": "[CH2-]C(=O)OCN=CCCc1ccccc1", "atom": "C", "deprotonation_enthalpy_kj_per_mol": 1518.1}

Nc1nc(NO)oc1OC(F)(F)F

{"ion_formed": "Nc1nc([N-]O)oc1OC(F)(F)F", "atom": "N", "deprotonation_enthalpy_kj_per_mol": 1415.7}
{"ion_formed": "Nc1nc(N[O-])oc1OC(F)(F)F", "atom": "O", "deprotonation_enthalpy_kj_per_mol": 1468.2}
{"ion_formed": "[NH-]c1nc(NO)oc1OC(F)(F)F", "atom": "N", "deprotonation_enthalpy_kj_per_mol": 1479.1}

N#CC(O)C(=O)OCCN

{"ion_formed": "N#C[C-](O)C(=O)OCCN", "atom": "C", "deprotonation_enthalpy_kj_per_mol": 1417.2}
{"ion_formed": "N#CC([O-])C(=O)OCCN", "atom": "O", "deprotonation_enthalpy_kj_per_mol": 1445.6}
{"ion_formed": "N#CC(O)C(=O)OCC[NH-]", "atom": "N", "deprotonation_enthalpy_kj_per_mol": 1594.1}

CCc1c[nH]c(O)c1

{"ion_formed": "CCc1c[nH]c([O-])c1", "atom": "O", "deprotonation_enthalpy_kj_per_mol": 1457.0}
{"ion_formed": "CCc1c[n-]c(O)c1", "atom": "N", "deprotonation_enthalpy_kj_per_mol": 1473.7}